## Calculated enthalpies of homolysis (isolated molecules, 298.15 K, machine-learned potential, ±0.5 kcal/mol)

### NS(=O)(=O)c1[nH]ncc1CNc1ccc2ccccc2c1

{"bond": "N-S", "radicals_formed": "amino radical ([NH2]) + O=[S](=O)c1[nH]ncc1CNc1ccc2ccccc2c1", "enthalpy_of_homolysis_kcal_per_mol": 79.4}
{"bond": "C-S", "radicals_formed": "N[S](=O)=O + [c]1[nH]ncc1CNc1ccc2ccccc2c1", "enthalpy_of_homolysis_kcal_per_mol": 93.0}
{"bond": "C-C", "radicals_formed": "NS(=O)(=O)c1[c]cn[nH]1 + [CH2]Nc1ccc2ccccc2c1", "enthalpy_of_homolysis_kcal_per_mol": 105.9}
{"bond": "C-N", "radicals_formed": "[CH2]c1cn[nH]c1S(N)(=O)=O + [NH]c1ccc2ccccc2c1", "enthalpy_of_homolysis_kcal_per_mol": 64.0}
{"bond": "C-N", "radicals_formed": "[NH]Cc1cn[nH]c1S(N)(=O)=O + [c]1ccc2ccccc2c1", "enthalpy_of_homolysis_kcal_per_mol": 100.5}
{"bond": "N-H", "radicals_formed": "[NH]S(=O)(=O)c1[nH]ncc1CNc1ccc2ccccc2c1 + hydrogen atom ([H])", "enthalpy_of_homolysis_kcal_per_mol": 104.8}
{"bond": "N-H", "radicals_formed": "NS(=O)(=O)C1=C(CNc2ccc3ccccc3c2)C=N[N]1 + hydrogen atom ([H])", "enthalpy_of_homolysis_kcal_per_mol": 109.3}
{"bond": "C-H", "radicals_formed": "NS(=O)(=O)c1[nH]n[c]c1CNc1ccc2ccccc2c1 + hydrogen atom ([H])", "enthalpy_of_homolysis_kcal_per_mol": 117.1}
{"bond": "C-H", "radicals_formed": "NS(=O)(=O)c1[nH]ncc1[CH]Nc1ccc2ccccc2c1 + hydrogen atom ([H])", "enthalpy_of_homolysis_kcal_per_mol": 80.6}
{"bond": "N-H", "radicals_formed": "NS(=O)(=O)c1[nH]ncc1C[N]c1ccc2ccccc2c1 + hydrogen atom ([H])", "enthalpy_of_homolysis_kcal_per_mol": 85.8}
{"bond": "C-H", "radicals_formed": "NS(=O)(=O)c1[nH]ncc1CNc1[c]cc2ccccc2c1 + hydrogen atom ([H])", "enthalpy_of_homolysis_kcal_per_mol": 111.4}
{"bond": "C-H", "radicals_formed": "NS(=O)(=O)c1[nH]ncc1CNc1c[c]c2ccccc2c1 + hydrogen atom ([H])", "enthalpy_of_homolysis_kcal_per_mol": 112.0}
{"bond": "C-H", "radicals_formed": "NS(=O)(=O)c1[nH]ncc1CNc1ccc2[c]cccc2c1 + hydrogen atom ([H])", "enthalpy_of_homolysis_kcal_per_mol": 111.2}
{"bond": "C-H", "radicals_formed": "NS(=O)(=O)c1[nH]ncc1CNc1ccc2c[c]ccc2c1 + hydrogen atom ([H])", "enthalpy_of_homolysis_kcal_per_mol": 112.5}
{"bond": "C-H", "radicals_formed": "NS(=O)(=O)c1[nH]ncc1CNc1ccc2cc[c]cc2c1 + hydrogen atom ([H])", "enthalpy_of_homolysis_kcal_per_mol": 112.6}
{"bond": "C-H", "radicals_formed": "NS(=O)(=O)c1[nH]ncc1CNc1ccc2ccc[c]c2c1 + hydrogen atom ([H])", "enthalpy_of_homolysis_kcal_per_mol": 112.6}
{"bond": "C-H", "radicals_formed": "NS(=O)(=O)c1[nH]ncc1CNc1[c]c2ccccc2cc1 + hydrogen atom ([H])", "enthalpy_of_homolysis_kcal_per_mol": 114.2}

### C=C(C)C=C(O)CC

{"bond": "C-C", "radicals_formed": "C=[C]C=C(O)CC + methyl radical ([CH3])", "enthalpy_of_homolysis_kcal_per_mol": 89.8}
{"bond": "C-C", "radicals_formed": "C=[C]C + [CH]=C(O)CC", "enthalpy_of_homolysis_kcal_per_mol": 114.3}
{"bond": "C-O", "radicals_formed": "C=C(C)C=[C]CC + hydroxyl radical ([OH])", "enthalpy_of_homolysis_kcal_per_mol": 108.4}
{"bond": "C-C", "radicals_formed": "C=C(C)C=[C]O + ethyl radical ([CH2]C)", "enthalpy_of_homolysis_kcal_per_mol": 100.8}
{"bond": "C-C", "radicals_formed": "[CH2]C(O)=CC(=C)C + methyl radical ([CH3])", "enthalpy_of_homolysis_kcal_per_mol": 73.4}
{"bond": "C-H", "radicals_formed": "[CH]=C(C)C=C(O)CC + hydrogen atom ([H])", "enthalpy_of_homolysis_kcal_per_mol": 108.6}
{"bond": "C-H", "radicals_formed": "[CH2]C(=C)C=C(O)CC + hydrogen atom ([H])", "enthalpy_of_homolysis_kcal_per_mol": 89.2}
{"bond": "C-H", "radicals_formed": "C=C(C)[C]=C(O)CC + hydrogen atom ([H])", "enthalpy_of_homolysis_kcal_per_mol": 105.7}
{"bond": "O-H", "radicals_formed": "C=C(C)C=C([O])CC + hydrogen atom ([H])", "enthalpy_of_homolysis_kcal_per_mol": 76.6}
{"bond": "C-H", "radicals_formed": "C=C(C)C=C(O)[CH]C + hydrogen atom ([H])", "enthalpy_of_homolysis_kcal_per_mol": 85.0}
{"bond": "C-H", "radicals_formed": "[CH2]CC(O)=CC(=C)C + hydrogen atom ([H])", "enthalpy_of_homolysis_kcal_per_mol": 102.0}

### O=C=C(CC1CO1)C(F)(F)F

{"bond": "C-C", "radicals_formed": "O=C=[C]C(F)(F)F + [CH2]C1CO1", "enthalpy_of_homolysis_kcal_per_mol": 95.4}
{"bond": "C-C", "radicals_formed": "[CH2]C(=C=O)C(F)(F)F + [CH]1CO1", "enthalpy_of_homolysis_kcal_per_mol": 87.1}
{"bond": "C-C", "radicals_formed": "O=C=[C]CC1CO1 + F[C](F)F", "enthalpy_of_homolysis_kcal_per_mol": 98.1}
{"bond": "C-F", "radicals_formed": "O=C=C(CC1CO1)[C](F)F + fluorine atom ([F])", "enthalpy_of_homolysis_kcal_per_mol": 122.0}
{"bond": "C-H", "radicals_formed": "O=C=C([CH]C1CO1)C(F)(F)F + hydrogen atom ([H])", "enthalpy_of_homolysis_kcal_per_mol": 90.7}
{"bond": "C-H", "radicals_formed": "O=C=C(C[C]1CO1)C(F)(F)F + hydrogen atom ([H])", "enthalpy_of_homolysis_kcal_per_mol": 103.8}
{"bond": "C-H", "radicals_formed": "O=C=C(CC1[CH]O1)C(F)(F)F + hydrogen atom ([H])", "enthalpy_of_homolysis_kcal_per_mol": 104.4}

### CC(=O)Nc1nc(C=O)cs1

{"bond": "C-C", "radicals_formed": "methyl radical ([CH3]) + O=[C]Nc1nc(C=O)cs1", "enthalpy_of_homolysis_kcal_per_mol": 91.4}
{"bond": "C-N", "radicals_formed": "acetyl radical (C[C]=O) + [NH]c1nc(C=O)cs1", "enthalpy_of_homolysis_kcal_per_mol": 82.7}
{"bond": "C-N", "radicals_formed": "CC([NH])=O + O=Cc1cs[c]n1", "enthalpy_of_homolysis_kcal_per_mol": 113.5}
{"bond": "C-C", "radicals_formed": "CC(=O)Nc1n[c]cs1 + formyl radical ([CH]=O)", "enthalpy_of_homolysis_kcal_per_mol": 100.9}
{"bond": "C-H", "radicals_formed": "[CH2]C(=O)Nc1nc(C=O)cs1 + hydrogen atom ([H])", "enthalpy_of_homolysis_kcal_per_mol": 97.9}
{"bond": "N-H", "radicals_formed": "CC(=O)[N]c1nc(C=O)cs1 + hydrogen atom ([H])", "enthalpy_of_homolysis_kcal_per_mol": 96.8}
{"bond": "C-H", "radicals_formed": "CC(=O)Nc1nc([C]=O)cs1 + hydrogen atom ([H])", "enthalpy_of_homolysis_kcal_per_mol": 92.1}
{"bond": "C-H", "radicals_formed": "CC(=O)Nc1nc(C=O)[c]s1 + hydrogen atom ([H])", "enthalpy_of_homolysis_kcal_per_mol": 119.9}